## Enthalpies of homolysis (calculated, isolated molecules, 298.15 K, machine-learned potential, ±2 kJ/mol)

### CC(=O)NCN(C=O)C[SiH3]

bond: radicals formed; enthalpy of homolysis (kJ/mol)
C-Si: [CH2]N(C=O)CNC(C)=O + [SiH3]; 321
C-N: [CH2]NC(C)=O + O=C[N]C[SiH3]; 356
C-H: CC(=O)NCN([CH][SiH3])C=O + [H]; 370
C-C: [CH3] + O=[C]NCN(C=O)C[SiH3]; 375
C-N: CC(=O)NC[N]C=O + [CH2][SiH3]; 378
C-H: CC(=O)N[CH]N(C=O)C[SiH3] + [H]; 381
C-N: CC([NH])=O + [CH2]N(C=O)C[SiH3]; 383
C-N: CC(=O)NC[N]C[SiH3] + [CH]=O; 386
Si-H: CC(=O)NCN(C=O)C[SiH2] + [H]; 386
C-H: CC(=O)NCN([C]=O)C[SiH3] + [H]; 399
C-N: C[C]=O + [NH]CN(C=O)C[SiH3]; 411
C-H: [CH2]C(=O)NCN(C=O)C[SiH3] + [H]; 412
N-H: CC(=O)[N]CN(C=O)C[SiH3] + [H]; 460

### O=CC1C=C(F)C1

C-C: [CH]=O + FC1=C[CH]C1; 321
C-H: O=C[C]1C=C(F)C1 + [H]; 352
C-H: O=[C]C1C=C(F)C1 + [H]; 373
C-H: O=CC1[CH]C(F)=C1 + [H]; 380
C-H: O=CC1[C]=C(F)C1 + [H]; 485
C-F: O=CC1C=[C]C1 + [F]; 530

### CSc1cccc(NC(=O)CC(F)(F)F)c1

C-S: [CH3] + O=C(CC(F)(F)F)Nc1cccc([S])c1; 286
C-N: CSc1cccc([NH])c1 + O=[C]CC(F)(F)F; 355
C-S: C[S] + O=C(CC(F)(F)F)Nc1c[c]ccc1; 365
C-C: CSc1cccc(N[C]=O)c1 + [CH2]C(F)(F)F; 366
C-C: [CH2]C(=O)Nc1cccc(SC)c1 + F[C](F)F; 394
C-H: [CH2]Sc1cccc(NC(=O)CC(F)(F)F)c1 + [H]; 395
N-H: CSc1cccc([N]C(=O)CC(F)(F)F)c1 + [H]; 401
C-H: CSc1cccc(NC(=O)[CH]C(F)(F)F)c1 + [H]; 417
C-N: CSc1c[c]ccc1 + [NH]C(=O)CC(F)(F)F; 469
C-H: CSc1[c]c(NC(=O)CC(F)(F)F)ccc1 + [H]; 469
C-H: CSc1c[c]cc(NC(=O)CC(F)(F)F)c1 + [H]; 472
C-H: CSc1[c]ccc(NC(=O)CC(F)(F)F)c1 + [H]; 476
C-H: CSc1cc[c]c(NC(=O)CC(F)(F)F)c1 + [H]; 477
C-F: CSc1cccc(NC(=O)C[C](F)F)c1 + [F]; 529

### CCC(=O)NC1CCCSC1

C-C: [CH3] + [CH2]C(=O)NC1CCCSC1; 356
C-C: [CH2]C + O=[C]NC1CCCSC1; 360
C-H: C[CH]C(=O)NC1CCCSC1 + [H]; 386
C-H: CCC(=O)NC1CC[CH]SC1 + [H]; 391
C-H: CCC(=O)N[C]1CCCSC1 + [H]; 393
C-H: CCC(=O)NC1[CH]SCCC1 + [H]; 395
C-N: CCC([NH])=O + [CH]1CCCSC1; 398
C-N: CC[C]=O + [NH]C1CCCSC1; 404
C-H: CCC(=O)NC1C[CH]CSC1 + [H]; 406
C-H: CCC(=O)NC1[CH]CCSC1 + [H]; 416
C-H: [CH2]CC(=O)NC1CCCSC1 + [H]; 419
N-H: CCC(=O)[N]C1CCCSC1 + [H]; 448